Computed geometry and vibrations of C[C@@H](CCc1ccccc1)OC(=O)CC(C)(C)C, C16H24O2 (isolated molecules, Å, at the energy minimum):

42
C[C@@H](CCc1ccccc1)OC(=O)CC(C)(C)C C16H24O2
C -1.221 -1.563 -2.902
C -0.504 -1.564 -1.570
C 0.352 -2.796 -1.359
C 1.150 -2.772 -0.051
C 0.280 -2.558 1.157
C -0.516 -3.593 1.652
C -1.359 -3.387 2.737
C -1.423 -2.137 3.344
C -0.635 -1.099 2.862
C 0.210 -1.312 1.778
O 0.394 -0.431 -1.499
C -0.148 0.735 -1.103
O -1.319 0.875 -0.856
C 0.922 1.797 -1.028
C 0.577 3.073 -0.254
C 1.839 3.935 -0.227
C -0.538 3.854 -0.948
C 0.172 2.737 1.181
H -1.817 -0.660 -3.012
H -0.502 -1.619 -3.719
H -1.887 -2.424 -2.966
H -1.223 -1.459 -0.758
H -0.314 -3.662 -1.369
H 1.039 -2.906 -2.201
H 1.896 -1.980 -0.105
H 1.689 -3.716 0.045
H -0.469 -4.569 1.185
H -1.965 -4.201 3.110
H -2.081 -1.975 4.186
H -0.678 -0.122 3.325
H 0.824 -0.501 1.407
H 1.185 2.050 -2.060
H 1.811 1.328 -0.600
H 2.655 3.423 0.287
H 1.646 4.873 0.295
H 2.171 4.173 -1.238
H -0.725 4.787 -0.415
H -0.250 4.105 -1.971
H -1.460 3.280 -0.979
H -0.740 2.144 1.204
H 0.964 2.181 1.687
H -0.001 3.655 1.744

Frequencies (harmonic, cm-1): 14, 21, 34, 51, 69, 79, 115, 127, 165, 188, 225, 229, 243, 246, 268, 284, 313, 326, 338, 356, 394, 397, 401, 412, 443, 476, 502, 511, 590, 601, 629, 712, 735, 755, 768, 781, 821, 860, 892, 908, 914, 933, 934, 952, 956, 965, 975, 988, 1001, 1005, 1018, 1026, 1050, 1057, 1070, 1076, 1114, 1135, 1170, 1172, 1188, 1196, 1200, 1207, 1235, 1268, 1274, 1296, 1321, 1328, 1342, 1356, 1373, 1382, 1400, 1401, 1406, 1414, 1418, 1430, 1458, 1479, 1485, 1487, 1494, 1496, 1498, 1499, 1509, 1511, 1516, 1530, 1532, 1632, 1654, 1788, 3021, 3023, 3028, 3032, 3033, 3042, 3049, 3076, 3076, 3091, 3092, 3095, 3098, 3103, 3106, 3122, 3126, 3137, 3142, 3165, 3169, 3184, 3193, 3206
Zero-point energy: 10.055 eV
Entropy at 298.15 K (vibrations below 60 cm^-1 counted as 60): 588.3 J/(mol K)
Rotational constants (GHz): 0.588, 0.270, 0.216